**Geometry and vibrations (calculated, isolated molecules, Å, at the energy minimum)**

CC(C)(CCCc1nccnn1)c1cnccn1, C13H17N5:

Vibrational wavenumbers, cm⁻¹: 9, 28, 40, 54, 69, 132, 150, 174, 227, 236, 258, 291, 319, 335, 338, 348, 373, 380, 409, 445, 476, 533, 548, 590, 618, 631, 648, 769, 775, 787, 814, 844, 863, 871, 876, 912, 954, 960, 969, 989, 996, 1004, 1014, 1032, 1040, 1058, 1070, 1072, 1081, 1106, 1134, 1168, 1172, 1188, 1203, 1214, 1237, 1264, 1298, 1303, 1330, 1340, 1357, 1361, 1397, 1402, 1412, 1423, 1433, 1452, 1486, 1487, 1495, 1498, 1504, 1508, 1511, 1525, 1574, 1578, 1600, 1620, 3029, 3030, 3033, 3037, 3059, 3078, 3095, 3103, 3108, 3114, 3120, 3127, 3165, 3170, 3188, 3204, 3204
Zero-point energy: 7.926 eV
Entropy at 298.15 K (vibrations below 60 cm^-1 counted as 60): 535.9 J/(mol K)
Rotational constants (GHz): 0.605, 0.362, 0.280

35
CC(C)(CCCc1nccnn1)c1cnccn1 C13H17N5
H -0.1977 -0.6216 -3.3647
N 2.0221 1.0846 -1.5963
H 0.2063 -2.4068 -1.5662
H 3.1071 2.5958 -0.7124
H 1.5096 4.3893 -1.5241
H -0.2191 -3.0432 0.7382
N 1.4904 -0.1860 3.1003
H -1.4214 -2.8705 2.0218
N 0.2958 3.0484 -2.4838
H -3.4594 -1.1847 0.5412
C 1.3587 3.3436 -1.7501
H 0.6832 2.7533 1.7050
C 0.9222 0.8447 -2.3331
C -2.6955 -0.6511 1.1078
H -2.8740 -0.8236 2.1700
H 1.0306 -1.1764 -0.6281
C 0.5952 -0.9047 2.4196
C 0.2337 -1.3366 -1.3591
C -0.2741 -0.3451 1.4798
H -1.9374 -3.1686 0.3654
H 1.5007 -1.0409 -3.0818
C 2.2335 2.3537 -1.3048
C -1.1062 -0.8650 -0.7982
C 1.5155 1.1187 2.8374
H -1.2136 0.2104 -0.9483
N 0.0700 1.7688 -2.7814
H 2.2337 1.7200 3.3784
H -1.9220 -1.3416 -1.3484
H 0.5778 -1.9636 2.6322
H -2.7931 0.4146 0.9084
C 0.6134 -0.5873 -2.6393
C -1.2041 -2.6430 0.9778
C 0.6556 1.6898 1.9077
C -1.3041 -1.1455 0.6997
N -0.2335 0.9701 1.2292

COC(=O)c1cnc(/C=C/c2ccc(O[C@@H](C)CCO)cc2)cn1, C18H20N2O4:

Vibrational wavenumbers, cm⁻¹: 14, 17, 30, 38, 42, 52, 75, 88, 100, 116, 125, 147, 155, 176, 184, 195, 218, 232, 260, 314, 327, 332, 365, 376, 380, 414, 420, 428, 449, 474, 485, 507, 517, 533, 553, 586, 641, 648, 713, 727, 748, 780, 814, 822, 830, 842, 844, 867, 878, 892, 906, 942, 950, 955, 978, 980, 980, 1001, 1005, 1008, 1029, 1048, 1087, 1120, 1131, 1148, 1168, 1174, 1185, 1195, 1198, 1226, 1230, 1247, 1249, 1260, 1278, 1305, 1320, 1328, 1335, 1342, 1347, 1356, 1381, 1392, 1396, 1416, 1420, 1452, 1455, 1470, 1480, 1496, 1497, 1507, 1509, 1520, 1521, 1550, 1563, 1612, 1621, 1656, 1685, 1772, 2987, 3027, 3039, 3047, 3066, 3092, 3098, 3127, 3134, 3148, 3164, 3168, 3173, 3180, 3184, 3188, 3201, 3206, 3221, 3812
Zero-point energy: 9.696 eV
Entropy at 298.15 K (vibrations below 60 cm^-1 counted as 60): 674.8 J/(mol K)
Rotational constants (GHz): 1.078, 0.053, 0.052

44
COC(=O)c1cnc(/C=C/c2ccc(O[C@@H](C)CCO)cc2)cn1 C18H20N2O4
H -5.8234 2.4017 -1.9496
H -2.2920 0.1304 -2.4616
C -4.8660 -0.1121 -2.2380
H 4.2889 0.8257 -0.8285
C -3.1706 -0.2197 -0.5178
H -4.2591 0.6565 -2.7254
C -2.1147 -0.0339 -1.4104
O 7.2867 -0.6185 3.6395
C 4.4069 0.4339 0.1743
C 1.9621 0.0417 0.2858
H -0.0049 0.0657 -1.6564
C 0.8433 -0.3196 0.9359
C 4.6577 -0.5331 2.6272
C -1.5914 -0.4874 1.2774
C 9.3720 0.3259 2.3759
H -3.7270 -0.6038 1.5091
H 9.3774 0.8559 3.3245
O -6.5816 1.6006 -0.1925
C 7.1074 -0.1421 2.5437
N 3.4264 -0.5069 2.1315
H -5.2925 -2.2041 -2.4091
H -5.7989 1.1047 0.0625
C -4.6630 -1.4616 -2.8975
C -0.5149 -0.2872 0.4041
H 4.7927 -0.9258 3.6249
H 10.0308 0.8048 1.6617
N 5.6371 0.4127 0.6691
C -6.3169 0.3310 -2.2728
H -6.6116 0.3930 -3.3229
C -2.8996 -0.4523 0.8300
C -0.8071 -0.0677 -0.9439
H -4.9401 -1.4091 -3.9499
H -7.5493 2.0497 -1.8938
O 8.0687 0.3770 1.7846
H -1.3933 -0.6678 2.3257
H 1.9214 0.4181 -0.7289
H 9.6687 -0.7062 2.5434
C 5.7603 -0.0758 1.9046
H -3.6282 -1.7912 -2.8302
H 0.9526 -0.6579 1.9600
O -4.4911 -0.1736 -0.8514
C 3.2880 -0.0187 0.8891
H -6.9429 -0.4276 -1.7988
C -6.5691 1.6747 -1.6049

COC(=O)c1cnc(/C=C\c2ccc(O[C@@H](C)CCO)cc2)cn1, C18H20N2O4:

Vibrational wavenumbers, cm⁻¹: 13, 17, 22, 35, 51, 58, 75, 86, 105, 112, 140, 145, 160, 181, 199, 208, 226, 243, 284, 306, 320, 342, 360, 372, 394, 416, 425, 444, 464, 482, 488, 514, 521, 556, 579, 598, 637, 648, 698, 729, 747, 771, 782, 807, 822, 830, 840, 848, 863, 892, 898, 950, 954, 965, 978, 979, 980, 992, 1000, 1009, 1031, 1048, 1087, 1119, 1130, 1148, 1162, 1174, 1177, 1186, 1201, 1214, 1228, 1239, 1247, 1256, 1260, 1275, 1314, 1328, 1337, 1339, 1348, 1382, 1386, 1393, 1416, 1420, 1430, 1450, 1454, 1470, 1479, 1497, 1497, 1507, 1509, 1516, 1521, 1549, 1566, 1614, 1618, 1658, 1680, 1773, 2990, 3028, 3039, 3047, 3067, 3092, 3099, 3127, 3134, 3149, 3150, 3179, 3182, 3184, 3185, 3190, 3203, 3208, 3222, 3813
Zero-point energy: 9.701 eV
Entropy at 298.15 K (vibrations below 60 cm^-1 counted as 60): 670.2 J/(mol K)
Rotational constants (GHz): 0.300, 0.115, 0.092

44
COC(=O)c1cnc(/C=C\c2ccc(O[C@@H](C)CCO)cc2)cn1 C18H20N2O4
H 4.7429 -1.6706 -5.0274
H -3.8864 -3.5661 1.1298
C 0.0286 2.4303 1.3326
O -3.0573 -0.3673 1.2446
H -3.2832 -2.3994 -1.0705
H -2.5309 -3.0448 3.2140
O 5.5135 -0.8252 -2.6791
N 2.4331 0.7712 -1.9127
H 3.1597 -2.4944 -4.9476
C 1.0776 3.4613 1.3361
H 0.9220 1.9494 -1.1680
H 2.9884 4.2013 0.9284
C -2.7041 -1.9881 3.0124
H -3.3491 2.1188 1.0080
H -4.3233 -0.3690 -0.3592
C -2.0001 0.4896 1.3130
C 2.7867 2.3500 -0.1474
H -4.9498 -2.2026 1.4714
H -1.8749 -1.4185 3.4265
H -3.6185 -1.6825 3.5191
H -1.5704 3.8364 1.0376
C -4.2413 -2.2800 -0.5500
H -1.9509 -2.0879 0.9876
N 4.0983 2.0904 -0.0851
H 0.8519 4.3606 1.8986
H 1.3454 0.7796 1.6992
C 0.3212 1.0817 1.5265
C -1.3128 2.7936 1.1674
O 3.4456 -1.1242 -3.5022
C 3.9978 -2.1167 -4.3743
C 2.2829 3.4004 0.7476
H 5.6194 0.9290 -0.8775
C 4.3379 -0.5488 -2.7005
C -2.8494 -1.7630 1.5205
C -4.0425 -2.5013 0.9422
C -2.3143 1.8396 1.1479
H -0.4033 -0.9204 1.6783
C 4.5636 1.1562 -0.9144
C 3.7366 0.4902 -1.8119
C -0.6752 0.1108 1.5183
O -4.8228 -1.0260 -0.8515
C 1.9705 1.6977 -1.0867
H 4.4610 -2.9117 -3.7962
H -4.9240 -3.0297 -0.9454

O=C(N[C@@H]1CCC[C@@H]2CCS[C@@H]3O[C@@H]3[C@H]21)c1n[nH]c(S)n1, C13H18N4O2S2:

Vibrational wavenumbers, cm⁻¹: 18, 30, 42, 63, 74, 80, 90, 129, 138, 161, 192, 224, 239, 267, 288, 296, 309, 331, 344, 354, 407, 419, 423, 461, 479, 500, 542, 556, 570, 575, 591, 602, 660, 671, 708, 730, 806, 809, 835, 853, 865, 883, 899, 918, 923, 925, 942, 975, 1004, 1016, 1040, 1052, 1059, 1100, 1106, 1124, 1129, 1135, 1148, 1161, 1174, 1186, 1199, 1236, 1243, 1254, 1256, 1264, 1289, 1296, 1304, 1317, 1332, 1338, 1344, 1367, 1370, 1386, 1388, 1397, 1399, 1402, 1450, 1470, 1488, 1492, 1494, 1497, 1502, 1506, 1536, 1586, 1756, 2726, 3000, 3012, 3013, 3023, 3028, 3036, 3057, 3066, 3069, 3084, 3086, 3090, 3107, 3120, 3149, 3593, 3666
Zero-point energy: 8.537 eV
Entropy at 298.15 K (vibrations below 60 cm^-1 counted as 60): 601.4 J/(mol K)
Rotational constants (GHz): 0.436, 0.146, 0.129

39
O=C(N[C@@H]1CCC[C@@H]2CCS[C@@H]3O[C@@H]3[C@H]21)c1n[nH]c(S)n1 C13H18N4O2S2
C 0.1314 -1.2561 3.3845
C 1.4511 -2.1559 0.9953
O -0.1897 -0.7986 -2.9382
H 0.1443 0.2144 1.2616
C -2.4751 0.1668 2.0359
H 1.7817 -3.1587 0.7546
H -0.0021 -2.1623 -0.6457
C -1.0388 0.3702 -0.5124
H -1.8882 -1.9661 3.4201
H -2.2532 -1.6281 0.9040
C -0.4813 -0.4519 0.6570
H -3.5848 1.8587 1.2821
H -2.2735 2.0927 -0.8432
C -3.0087 1.0197 0.8910
N 2.1494 0.2271 -4.2127
H 4.3198 3.4156 -2.0308
O 1.7843 -1.2103 -0.0255
H 0.6796 1.5283 -1.0247
N 3.2492 0.9971 -4.3730
C 3.3515 1.8906 -3.3707
S 1.7502 -1.7599 2.7055
H -3.6944 0.4190 0.2865
C -1.0872 -1.8519 2.6860
C 0.4079 -1.5543 0.1566
S 4.6518 3.0491 -3.2719
C -1.8803 1.5282 0.0024
H 3.8638 0.8420 -5.1520
N 2.3442 1.7433 -2.5381
H -1.8761 0.7930 2.7055
N 0.0224 0.8476 -1.3739
C 1.6421 0.7102 -3.0972
H -1.6552 -0.2813 -1.1356
H 0.1857 -1.6013 4.4155
C -1.6165 -0.9922 1.5306
H 0.0746 -0.1683 3.4088
C 0.4024 0.1594 -2.4770
H -0.8417 -2.8546 2.3349
H -3.3029 -0.2273 2.6291
H -1.2379 2.2060 0.5749

COC(=O)C[C@@H](C)CC(N)=O, C7H13NO3:

Vibrational wavenumbers, cm⁻¹: 38, 66, 89, 119, 140, 154, 164, 213, 247, 293, 325, 358, 439, 446, 470, 482, 566, 621, 638, 737, 782, 853, 879, 889, 909, 956, 985, 1040, 1062, 1116, 1137, 1167, 1185, 1199, 1219, 1240, 1295, 1306, 1338, 1370, 1404, 1413, 1423, 1477, 1490, 1493, 1497, 1504, 1507, 1510, 1642, 1758, 1770, 3031, 3056, 3066, 3067, 3073, 3104, 3119, 3122, 3131, 3150, 3184, 3552, 3699
Zero-point energy: 5.565 eV
Entropy at 298.15 K (vibrations below 60 cm^-1 counted as 60): 456.5 J/(mol K)
Rotational constants (GHz): 1.891, 0.690, 0.567

24
COC(=O)C[C@@H](C)CC(N)=O C7H13NO3
O 0.3450 0.7366 -2.2509
H 1.3173 1.8063 -3.6542
C 0.9623 1.9694 -2.6438
H -2.6098 1.1347 2.4778
H -0.9054 -1.1847 -1.5607
H -0.4909 -2.2719 0.5685
C 0.1427 -0.5945 1.7127
H 1.3688 -2.1974 -1.1051
H 0.2386 2.7791 -2.6136
C 0.0375 -1.3363 0.3767
O -0.1935 1.7299 -0.3202
H 0.6991 0.3339 1.5848
N -1.6605 0.9522 2.2050
H 1.9853 -2.2563 0.5494
H -1.8021 -0.3889 -0.2599
C -0.2070 0.7499 -1.0325
C 1.4260 -1.6520 -0.1635
H 1.7886 2.2045 -1.9781
H 0.6820 -1.2261 2.4174
H -1.2099 1.5708 1.5496
O -1.8773 -1.2140 2.8353
C -0.8076 -0.5781 -0.6631
H 1.9944 -0.7370 -0.3413
C -1.2237 -0.3302 2.3096